Heats of reaction, calculated (gas phase, 298.15 K, ±0.8 kcal/mol):

{"reaction": "CC(C)(C)CC(=O)Nc1cccc(Cl)c1 + water, O → CC(C)(C)CC(=O)O + Nc1cccc(Cl)c1", "reaction_enthalpy_kcal_per_mol": 1.6, "delta_g_kcal_per_mol": -0.5, "log10_k": 0.4}
{"reaction": "CC(C)(C)CC(=O)Nc1cccc(Cl)c1 + methane, C → CCC(C)(C)C + O=CNc1cccc(Cl)c1", "reaction_enthalpy_kcal_per_mol": 9.5, "delta_g_kcal_per_mol": 6.6, "log10_k": -4.8}
{"reaction": "CC(C)(C)CC(=O)Nc1cccc(Cl)c1 + nitric acid, O[N+](=O)[O-] → CC(C)(C)CC(=O)Nc1ccc([N+](=O)[O-])c(Cl)c1 + water, O", "reaction_enthalpy_kcal_per_mol": -23.7, "delta_g_kcal_per_mol": -22.2, "log10_k": 16.2}
{"reaction": "CC(C)(C)CC(=O)Nc1cccc(Cl)c1 + methane, C → CC(=O)Nc1cccc(Cl)c1 + neopentane, CC(C)(C)C", "reaction_enthalpy_kcal_per_mol": 2.1, "delta_g_kcal_per_mol": 0.0, "log10_k": 0.0}
{"reaction": "CC(C)(C)CC(=O)Nc1cccc(Cl)c1 + chlorine, ClCl → CC(C)(CCl)CC(=O)Nc1cccc(Cl)c1 + hydrogen chloride, Cl", "reaction_enthalpy_kcal_per_mol": -31.0, "delta_g_kcal_per_mol": -29.8, "log10_k": 21.9}
{"reaction": "CC(C)(C)CC(=O)Nc1cccc(Cl)c1 + chlorine, ClCl → CC(C)(C)CC(=O)Nc1cc(Cl)cc(Cl)c1 + hydrogen chloride, Cl", "reaction_enthalpy_kcal_per_mol": -28.6, "delta_g_kcal_per_mol": -27.9, "log10_k": 20.4}
{"reaction": "CC(C)(C)CC(=O)Nc1cccc(Cl)c1 + nitric acid, O[N+](=O)[O-] → CC(C)(C)CC(=O)Nc1cc(Cl)cc([N+](=O)[O-])c1 + water, O", "reaction_enthalpy_kcal_per_mol": -29.2, "delta_g_kcal_per_mol": -27.6, "log10_k": 20.2}
{"reaction": "CC(C)(C)CC(=O)Nc1cccc(Cl)c1 + chlorine, ClCl → CC(C)(C)CC(=O)Nc1cccc(Cl)c1Cl + hydrogen chloride, Cl", "reaction_enthalpy_kcal_per_mol": -28.3, "delta_g_kcal_per_mol": -27.4, "log10_k": 20.1}
{"reaction": "C=Cc1csc(S)n1 + hydrogen bromide, Br → CC(Br)c1csc(S)n1", "reaction_enthalpy_kcal_per_mol": -15.4, "delta_g_kcal_per_mol": -4.7, "log10_k": 3.5}
{"reaction": "C=Cc1csc(S)n1 + 1,3-butadiene, C=CC=C → Sc1nc(C2CC=CCC2)cs1", "reaction_enthalpy_kcal_per_mol": -37.7, "delta_g_kcal_per_mol": -23.2, "log10_k": 17.0}
{"reaction": "C=Cc1csc(S)n1 + water, O → OCCc1csc(S)n1", "reaction_enthalpy_kcal_per_mol": -8.2, "delta_g_kcal_per_mol": 3.1, "log10_k": -2.3}
{"reaction": "C=Cc1csc(S)n1 + methane, C → ethylene, C=C + Cc1csc(S)n1", "reaction_enthalpy_kcal_per_mol": 7.0, "delta_g_kcal_per_mol": 5.8, "log10_k": -4.3}
{"reaction": "C=Cc1csc(S)n1 + hydrogen, [H][H] → CCc1csc(S)n1", "reaction_enthalpy_kcal_per_mol": -28.1, "delta_g_kcal_per_mol": -19.8, "log10_k": 14.5}
{"reaction": "C=Cc1csc(S)n1 + hydrogen chloride, Cl → Sc1nc(CCCl)cs1", "reaction_enthalpy_kcal_per_mol": -12.7, "delta_g_kcal_per_mol": -2.2, "log10_k": 1.6}
{"reaction": "C=Cc1csc(S)n1 + hydrogen chloride, Cl → CC(Cl)c1csc(S)n1", "reaction_enthalpy_kcal_per_mol": -13.6, "delta_g_kcal_per_mol": -2.9, "log10_k": 2.2}
{"reaction": "C=Cc1csc(S)n1 + hydrogen bromide, Br → Sc1nc(CCBr)cs1", "reaction_enthalpy_kcal_per_mol": -14.9, "delta_g_kcal_per_mol": -4.2, "log10_k": 3.1}